## Conformers (calculated, gas phase, atoms numbered as in the SMILES, hydrogens last, from a machine-learned potential, ±0.4 kJ/mol)

### CC(C)C[C@@H](C)CC=O

conformer,shape,energy above the lowest (kJ/mol)
1,C1-C2-C4-C5 -179°; C2-C4-C5-C6 60°; C4-C5-C7-C8 72°; C5-C7-C8-O9 7°,0.0
2,C1-C2-C4-C5 180°; C2-C4-C5-C6 57°; C4-C5-C7-C8 169°; C5-C7-C8-O9 123°,1.4
3,C1-C2-C4-C5 -179°; C2-C4-C5-C6 59°; C4-C5-C7-C8 65°; C5-C7-C8-O9 -126°,1.6
4,C1-C2-C4-C5 -67°; C2-C4-C5-C6 175°; C4-C5-C7-C8 91°; C5-C7-C8-O9 15°,3.3
5,C1-C2-C4-C5 -180°; C2-C4-C5-C6 58°; C4-C5-C7-C8 -65°; C5-C7-C8-O9 0°,5.1

### CC(=O)Oc1ccc(F)s1

conformer,shape,energy above the lowest (kJ/mol)
1,C1-C2-O4-C5 180°; C2-O4-C5-C6 0°,0.0
2,C1-C2-O4-C5 -1°; C2-O4-C5-C6 90°,13.2

### CO/C=C/C=N/CC(C)=O

conformer,shape,energy above the lowest (kJ/mol)
1,C1-O2-C3-C4 0°; C3-C4-C5-N6 -180°; C5-N6-C7-C8 126°; N6-C7-C8-C9 30°,0.0
2,C1-O2-C3-C4 180°; C3-C4-C5-N6 180°; C5-N6-C7-C8 126°; N6-C7-C8-C9 31°,9.4
3,C1-O2-C3-C4 0°; C3-C4-C5-N6 2°; C5-N6-C7-C8 -125°; N6-C7-C8-C9 -26°,10.3

### CO/C=C\C=N/CC(C)=O

conformer,shape,energy above the lowest (kJ/mol)
1,C1-O2-C3-C4 -178°; C3-C4-C5-N6 -179°; C5-N6-C7-C8 174°; N6-C7-C8-C9 17°,0.0
2,C1-O2-C3-C4 176°; C3-C4-C5-N6 176°; C5-N6-C7-C8 82°; N6-C7-C8-C9 61°,1.1

### C=C[C@@H](OC(=O)CC(=O)OC)C(F)F

conformer,shape,energy above the lowest (kJ/mol)
1,C1-C2-C3-O4 5°; C2-C3-O4-C5 -152°; C3-O4-C5-O6 8°; O4-C5-C7-C8 81°; C5-C7-C8-O9 5°,0.0
2,C1-C2-C3-O4 126°; C2-C3-O4-C5 -159°; C3-O4-C5-O6 5°; O4-C5-C7-C8 94°; C5-C7-C8-O9 162°,1.2
3,C1-C2-C3-O4 124°; C2-C3-O4-C5 -157°; C3-O4-C5-O6 -3°; O4-C5-C7-C8 173°; C5-C7-C8-O9 101°,2.1
4,C1-C2-C3-O4 127°; C2-C3-O4-C5 -158°; C3-O4-C5-O6 -2°; O4-C5-C7-C8 147°; C5-C7-C8-O9 120°,2.9

### CCc1ccc(Cl)c(S(N)(=O)=O)n1

conformer,shape,energy above the lowest (kJ/mol)
1,C1-C2-C3-C4 110°; C6-C8-S9-N10 -179°; C8-S9-N10-H21 -63°,0.0
2,C1-C2-C3-C4 -177°; C6-C8-S9-N10 -180°; C8-S9-N10-H21 -63°,2.8
3,C1-C2-C3-C4 -112°; C6-C8-S9-N10 -61°; C8-S9-N10-H21 109°,8.8
4,C1-C2-C3-C4 -117°; C6-C8-S9-N10 61°; C8-S9-N10-H21 121°,8.9